# Computed interaction energies of CC(C)C=O and toluene, Cc1ccccc1, C···C (isolated molecules, molecules kept rigid in the shapes that they have in contact, zero with the same shapes far apart, ±0.1 kcal/mol)

distance (Å),energy (kcal/mol)
3.12,-2.3
3.32,-4.0
3.52,-4.4
3.72,-4.2
3.92,-3.7
4.22,-2.9
4.52,-2.2
5.02,-1.3
5.52,-0.8
6.52,-0.4
7.52,-0.2
9.52,-0.1